Bonds broken and formed, computed (isolated molecules, 298.15 K, bond dissociation enthalpies in kcal/mol, machine-learned potential, ±0.5 kcal/mol)

CCC(O)C(=O)OCc1ccccc1 + OO (hydrogen peroxide) -> O=C(OCc1ccccc1)C(O)CO + CO (methanol)
Broken: C-C in CCC(O)C(=O)OCc1ccccc1 91.9, O-O in OO (hydrogen peroxide) 50.1
Formed: C-O in O=C(OCc1ccccc1)C(O)CO 97.1, C-O in CO (methanol) 91.8
ΔH = 142.0 - 188.9 = -46.9 kcal/mol

CCn1ccc(=O)cc1 + ClCl (chlorine) -> Cl (hydrogen chloride) + CCn1ccc(=O)cc1Cl
Broken: H-C in CCn1ccc(=O)cc1 111.5, Cl-Cl in ClCl (chlorine) 57.8
Formed: H-Cl in Cl (hydrogen chloride) 103.0, C-Cl in CCn1ccc(=O)cc1Cl 93.2
ΔH = 169.3 - 196.2 = -26.9 kcal/mol

CCC=CC=NC1CCC1 + S (hydrogen sulfide) -> CCC=CS + C=NC1CCC1
Broken: C-C in CCC=CC=NC1CCC1 105.8, S-H in S (hydrogen sulfide) 90.9
Formed: C-S in CCC=CS 87.0, C-H in C=NC1CCC1 97.1
ΔH = 196.7 - 184.1 = 12.6 kcal/mol

O=CC(=O)c1nnon1 + O (water) -> O=CO (formic acid) + O=Cc1nnon1
Broken: C-C in O=CC(=O)c1nnon1 71.4, O-H in O (water) 118.6
Formed: C-O in O=CO (formic acid) 109.2, C-H in O=Cc1nnon1 92.8
ΔH = 190.0 - 202.0 = -12.0 kcal/mol

COC(C)(OC)[Si](C)(C)C + CCl (chloromethane) -> C (methane) + COC(C)(OCCl)[Si](C)(C)C
Broken: H-C in COC(C)(OC)[Si](C)(C)C 95.1, C-Cl in CCl (chloromethane) 83.6
Formed: H-C in C (methane) 104.7, C-Cl in COC(C)(OCCl)[Si](C)(C)C 80.7
ΔH = 178.7 - 185.4 = -6.7 kcal/mol

Oc1ccnc(O)c1 + N (ammonia) -> NO (hydroxylamine) + Oc1ccccn1 (2-hydroxypyridine)
Broken: O-C in Oc1ccnc(O)c1 113.2, N-H in N (ammonia) 107.2
Formed: O-N in NO (hydroxylamine) 63.6, C-H in Oc1ccccn1 (2-hydroxypyridine) 112.5
ΔH = 220.4 - 176.1 = 44.3 kcal/mol